Bonds broken and formed, calculated (gas phase, 298.15 K, bond dissociation enthalpies in kcal/mol, ±0.5 kcal/mol)

O=C1CC(C2CC2)CCN1Cl + hydrogen ([H][H]) → O=C1CC(C2CC2)CCN1 + hydrogen chloride (Cl): ΔH -43.2 kcal/mol
  broken: N-Cl in O=C1CC(C2CC2)CCN1Cl 63.1, H-H in hydrogen ([H][H]) 104.1
  formed: N-H in O=C1CC(C2CC2)CCN1 107.4, Cl-H in hydrogen chloride (Cl) 103.0